# Enthalpies of homolysis (calculated, isolated molecules, 298.15 K, some bonds left out, ±0.02 eV)

## C#CC1COC(Br)C1

| bond | radicals formed | enthalpy of homolysis (eV) |
| --- | --- | --- |
| C-H | [C]#CC1COC(Br)C1 + [H] (hydrogen atom) | 5.797 |
| C-C | [C]#C + BrC1C[CH]CO1 | 5.309 |
| C-H | C#CC1[CH]C(Br)OC1 + [H] (hydrogen atom) | 4.217 |
| C-H | C#CC1CO[C](Br)C1 + [H] (hydrogen atom) | 4.208 |
| C-H | C#CC1[CH]OC(Br)C1 + [H] (hydrogen atom) | 4.198 |
| C-H | C#C[C]1COC(Br)C1 + [H] (hydrogen atom) | 3.761 |
| C-Br | C#CC1C[CH]OC1 + [Br] (bromine atom) | 2.992 |

## C#CC1COC(C#N)C1

| bond | radicals formed | enthalpy of homolysis (eV) |
| --- | --- | --- |
| C-H | [C]#CC1COC(C#N)C1 + [H] (hydrogen atom) | 5.801 |
| C-C | [C]#C + N#CC1C[CH]CO1 | 5.292 |
| C-C | C#CC1C[CH]OC1 + [C]#N | 4.851 |
| C-H | C#CC1[CH]C(C#N)OC1 + [H] (hydrogen atom) | 4.357 |
| C-H | C#CC1[CH]OC(C#N)C1 + [H] (hydrogen atom) | 4.168 |
| C-H | C#C[C]1COC(C#N)C1 + [H] (hydrogen atom) | 3.753 |
| C-H | C#CC1CO[C](C#N)C1 + [H] (hydrogen atom) | 3.686 |

## C#CC1COC(C)C1

| bond | radicals formed | enthalpy of homolysis (eV) |
| --- | --- | --- |
| C-H | [C]#CC1COC(C)C1 + [H] (hydrogen atom) | 5.779 |
| C-C | [C]#C + CC1C[CH]CO1 | 5.315 |
| C-H | C#CC1COC([CH2])C1 + [H] (hydrogen atom) | 4.461 |
| C-H | C#CC1[CH]C(C)OC1 + [H] (hydrogen atom) | 4.305 |
| C-H | C#CC1[CH]OC(C)C1 + [H] (hydrogen atom) | 4.086 |
| C-H | C#CC1CO[C](C)C1 + [H] (hydrogen atom) | 4.029 |
| C-C | C#CC1C[CH]OC1 + [CH3] (methyl radical) | 3.745 |
| C-H | C#C[C]1COC(C)C1 + [H] (hydrogen atom) | 3.731 |

## C#CC1COC(CC)C1

| bond | radicals formed | enthalpy of homolysis (eV) |
| --- | --- | --- |
| C-H | [C]#CC1COC(CC)C1 + [H] (hydrogen atom) | 5.780 |
| C-C | [C]#C + CCC1C[CH]CO1 | 5.319 |
| C-H | C#CC1COC(C[CH2])C1 + [H] (hydrogen atom) | 4.410 |
| C-H | C#CC1COC([CH]C)C1 + [H] (hydrogen atom) | 4.331 |
| C-H | C#CC1[CH]C(CC)OC1 + [H] (hydrogen atom) | 4.304 |
| C-H | C#CC1[CH]OC(CC)C1 + [H] (hydrogen atom) | 4.087 |
| C-H | C#CC1CO[C](CC)C1 + [H] (hydrogen atom) | 4.045 |
| C-C | C#CC1COC([CH2])C1 + [CH3] (methyl radical) | 3.944 |
| C-H | C#C[C]1COC(CC)C1 + [H] (hydrogen atom) | 3.734 |
| C-C | C#CC1C[CH]OC1 + [CH2]C (ethyl radical) | 3.708 |

## C#CC1COC(CN)C1

| bond | radicals formed | enthalpy of homolysis (eV) |
| --- | --- | --- |
| C-H | [C]#CC1COC(CN)C1 + [H] (hydrogen atom) | 5.777 |
| C-C | [C]#C + NCC1C[CH]CO1 | 5.354 |
| N-H | C#CC1COC(C[NH])C1 + [H] (hydrogen atom) | 4.381 |
| C-H | C#CC1[CH]C(CN)OC1 + [H] (hydrogen atom) | 4.333 |
| C-H | C#CC1[CH]OC(CN)C1 + [H] (hydrogen atom) | 4.122 |
| C-H | C#CC1CO[C](CN)C1 + [H] (hydrogen atom) | 4.096 |
| C-H | C#CC1COC([CH]N)C1 + [H] (hydrogen atom) | 4.019 |
| C-N | C#CC1COC([CH2])C1 + [NH2] (amino radical) | 3.830 |
| C-H | C#C[C]1COC(CN)C1 + [H] (hydrogen atom) | 3.776 |
| C-C | C#CC1C[CH]OC1 + [CH2]N | 3.481 |

## C#CC1COC(Cl)C1

| bond | radicals formed | enthalpy of homolysis (eV) |
| --- | --- | --- |
| C-H | [C]#CC1COC(Cl)C1 + [H] (hydrogen atom) | 5.796 |
| C-C | [C]#C + ClC1C[CH]CO1 | 5.308 |
| C-H | C#CC1[CH]C(Cl)OC1 + [H] (hydrogen atom) | 4.296 |
| C-H | C#CC1[CH]OC(Cl)C1 + [H] (hydrogen atom) | 4.196 |
| C-H | C#CC1CO[C](Cl)C1 + [H] (hydrogen atom) | 4.184 |
| C-H | C#C[C]1COC(Cl)C1 + [H] (hydrogen atom) | 3.759 |
| C-Cl | C#CC1C[CH]OC1 + [Cl] (chlorine atom) | 3.611 |

## C#CC1COC(F)C1

| bond | radicals formed | enthalpy of homolysis (eV) |
| --- | --- | --- |
| C-H | [C]#CC1COC(F)C1 + [H] (hydrogen atom) | 5.795 |
| C-C | [C]#C + FC1C[CH]CO1 | 5.318 |
| C-F | C#CC1C[CH]OC1 + [F] (fluorine atom) | 5.091 |
| C-H | C#CC1[CH]C(F)OC1 + [H] (hydrogen atom) | 4.387 |
| C-H | C#CC1CO[C](F)C1 + [H] (hydrogen atom) | 4.365 |
| C-H | C#CC1[CH]OC(F)C1 + [H] (hydrogen atom) | 4.207 |
| C-H | C#C[C]1COC(F)C1 + [H] (hydrogen atom) | 3.768 |

## C#CC1COC(OO)C1

| bond | radicals formed | enthalpy of homolysis (eV) |
| --- | --- | --- |
| C-H | [C]#CC1COC(OO)C1 + [H] (hydrogen atom) | 5.795 |
| C-C | [C]#C + OOC1C[CH]CO1 | 5.321 |
| C-H | C#CC1[CH]C(OO)OC1 + [H] (hydrogen atom) | 4.366 |
| C-H | C#CC1[CH]OC(OO)C1 + [H] (hydrogen atom) | 4.180 |
| O-H | C#CC1COC(O[O])C1 + [H] (hydrogen atom) | 3.839 |
| C-H | C#C[C]1COC(OO)C1 + [H] (hydrogen atom) | 3.769 |
| C-O | C#CC1C[CH]OC1 + [O]O | 3.234 |
| O-O | C#CC1COC([O])C1 + [OH] (hydroxyl radical) | 1.967 |